Computed conformers (isolated molecules, atoms numbered as in the SMILES, hydrogens last, ±0.004 eV)

COCC(=O)CC(=O)B(O)O:

conformer: shape | ΔE (eV)
- 1: C1-O2-C3-C4 167°; O2-C3-C4-O5 162°; C3-C4-C6-C7 -46°; C4-C6-C7-O8 -43°; C6-C7-B9-O10 3°; hydrogen bond O11-H···O8 2.28 Å | 0.000
- 2: C1-O2-C3-C4 179°; O2-C3-C4-O5 170°; C3-C4-C6-C7 -170°; C4-C6-C7-O8 -117°; C6-C7-B9-O10 12° | 0.030
- 3: C1-O2-C3-C4 179°; O2-C3-C4-O5 -179°; C3-C4-C6-C7 97°; C4-C6-C7-O8 111°; C6-C7-B9-O10 179°; hydrogen bond O10-H···O8 2.24 Å; hydrogen bond O11-H···O2 1.79 Å | 0.038
- 4: C1-O2-C3-C4 169°; O2-C3-C4-O5 166°; C3-C4-C6-C7 -51°; C4-C6-C7-O8 -60°; C6-C7-B9-O10 -21°; hydrogen bond O10-H···O2 2.27 Å | 0.103

c1nc2ccc3nnncc3c2nc1CN[C@H]1COCN1:

- 1: N13-C14-C15-N16 -27°; C14-C15-N16-C17 -68°; C15-N16-C17-C18 176° | 0.000
- 2: N13-C14-C15-N16 99°; C14-C15-N16-C17 173°; C15-N16-C17-C18 173° | 0.014
- 3: N13-C14-C15-N16 62°; C14-C15-N16-C17 -176°; C15-N16-C17-C18 175° | 0.020
- 4: N13-C14-C15-N16 -28°; C14-C15-N16-C17 -69°; C15-N16-C17-C18 166° | 0.063
- 5: N13-C14-C15-N16 43°; C14-C15-N16-C17 -170°; C15-N16-C17-C18 169° | 0.087

N#C[C@H]1[C@H]2CCCN[C@H]12:

- 1: differs in other angles | 0.000
- 2: differs in other angles | 0.200

N#C[C@H]1[C@H]2CCCN[C@@H]12:

- 1: differs in other angles | 0.000
- 2: differs in other angles | 0.139
- 3: differs in other angles | 0.311